**Conformers (computed, isolated molecules, atoms numbered as in the SMILES, hydrogens last, from a machine-learned potential, ±0.4 kJ/mol)**

CS(=O)(=O)[C@@]12CCCCC[C@H]1CCNC2

{"conformer": "1", "shape": "C1-S2-C5-C6 -173°; S2 on C5 axial; C6 on C5 equatorial; C10 on C11 equatorial", "energy_above_the_lowest_kj_per_mol": 0.0}
{"conformer": "2", "shape": "C1-S2-C5-C6 166°; S2 on C5 axial; C6 on C5 equatorial; C10 on C11 equatorial", "energy_above_the_lowest_kj_per_mol": 4.6}
{"conformer": "3", "shape": "C1-S2-C5-C6 150°; S2 on C5 axial; C6 on C5 equatorial; C10 on C11 equatorial", "energy_above_the_lowest_kj_per_mol": 11.8}
{"conformer": "4", "shape": "C1-S2-C5-C6 65°", "energy_above_the_lowest_kj_per_mol": 16.4}
{"conformer": "5", "shape": "C1-S2-C5-C6 -34°; S2 on C5 axial; C6 on C5 equatorial; C10 on C11 equatorial", "energy_above_the_lowest_kj_per_mol": 17.7}

CS(=O)(=O)[C@@]12CCCCN[C@@H]1CCC2

{"conformer": "1", "shape": "C1-S2-C5-C6 57°", "energy_above_the_lowest_kj_per_mol": 0.0}
{"conformer": "2", "shape": "C1-S2-C5-C6 176°", "energy_above_the_lowest_kj_per_mol": 6.5}
{"conformer": "3", "shape": "C1-S2-C5-C6 -53°", "energy_above_the_lowest_kj_per_mol": 7.9}
{"conformer": "4", "shape": "C1-S2-C5-C6 57°", "energy_above_the_lowest_kj_per_mol": 10.1}
{"conformer": "5", "shape": "C1-S2-C5-C6 -59°", "energy_above_the_lowest_kj_per_mol": 11.7}